## Bonds broken and formed, calculated (gas phase, 298.15 K, bond dissociation enthalpies in kcal/mol, from a machine-learned potential, ±0.6 kcal/mol)

CC(C)c1ccc2cc([N+](=O)[O-])oc2c1 + Br → CC(C)c1ccc2cc(Br)oc2c1 + O=[NH+][O-]: ΔH 5.8 kcal/mol
  broken: C-N in CC(C)c1ccc2cc([N+](=O)[O-])oc2c1 75.1, Br-H in Br 87.2
  formed: C-Br in CC(C)c1ccc2cc(Br)oc2c1 86.1, N-H in O=[NH+][O-] 70.4

CCc1cc2ccc(-c3ccccc3)cc2o1 + OO → CO + OCc1cc2ccc(-c3ccccc3)cc2o1: ΔH -44.2 kcal/mol
  broken: C-C in CCc1cc2ccc(-c3ccccc3)cc2o1 74.2, O-O in OO 50.1
  formed: C-O in CO 91.8, C-O in OCc1cc2ccc(-c3ccccc3)cc2o1 76.7